Calculated conformers (isolated molecules, atoms numbered as in the SMILES, hydrogens last, from a machine-learned potential, ±0.1 kcal/mol):

CC[P@@](C)N1C[C@H](OCC(F)(F)S(C)(=O)=O)[C@@H]1C(=O)OC

{"conformer": "1", "shape": "C1-C2-P3-C4 -171°; C2-P3-N5-C6 161°; C6-C7-O8-C9 -38°; C7-O8-C9-C10 -178°; O8-C9-C10-F11 -173°", "energy_above_the_lowest_kcal_per_mol": 0.00}
{"conformer": "2", "shape": "C1-C2-P3-C4 -58°; C2-P3-N5-C6 151°; C6-C7-O8-C9 172°; C7-O8-C9-C10 -96°; O8-C9-C10-F11 59°", "energy_above_the_lowest_kcal_per_mol": 2.38}
{"conformer": "3", "shape": "C1-C2-P3-C4 76°; C2-P3-N5-C6 74°; C6-C7-O8-C9 162°; C7-O8-C9-C10 -105°; O8-C9-C10-F11 -57°", "energy_above_the_lowest_kcal_per_mol": 2.61}
{"conformer": "4", "shape": "C1-C2-P3-C4 76°; C2-P3-N5-C6 79°; C6-C7-O8-C9 164°; C7-O8-C9-C10 173°; O8-C9-C10-F11 179°", "energy_above_the_lowest_kcal_per_mol": 2.75}
{"conformer": "5", "shape": "C1-C2-P3-C4 179°; C2-P3-N5-C6 103°; C6-C7-O8-C9 152°; C7-O8-C9-C10 82°; O8-C9-C10-F11 53°", "energy_above_the_lowest_kcal_per_mol": 3.98}

CC[P@@](C)N1c2nnc(N)nc2N[C@@]1(CNc1ccnnn1)NC

{"conformer": "1", "shape": "C1-C2-P3-C4 -168°; C2-P3-N5-C6 -48°; N8-C9-N10-H33 -158°; N13-C14-C15-N16 62°; C14-C15-N16-C17 -171°", "energy_above_the_lowest_kcal_per_mol": 0.00}
{"conformer": "2", "shape": "C1-C2-P3-C4 -164°; C2-P3-N5-C6 -50°; N8-C9-N10-H33 -156°; N13-C14-C15-N16 172°; C14-C15-N16-C17 -113°", "energy_above_the_lowest_kcal_per_mol": 1.48}
{"conformer": "3", "shape": "C1-C2-P3-C4 -166°; C2-P3-N5-C6 -46°; N8-C9-N10-H33 -18°; N13-C14-C15-N16 55°; C14-C15-N16-C17 87°", "energy_above_the_lowest_kcal_per_mol": 1.76}
{"conformer": "4", "shape": "C1-C2-P3-C4 68°; C2-P3-N5-C6 -49°; N8-C9-N10-H33 157°; N13-C14-C15-N16 56°; C14-C15-N16-C17 88°", "energy_above_the_lowest_kcal_per_mol": 1.78}
{"conformer": "5", "shape": "C1-C2-P3-C4 75°; C2-P3-N5-C6 -169°; N8-C9-N10-H33 20°; N13-C14-C15-N16 -60°; C14-C15-N16-C17 86°; hydrogen bond N13-H···N22 2.28 Å", "energy_above_the_lowest_kcal_per_mol": 2.71}

CC[P@@](C)N[C@@]1(S)Nc2c(Br)c(O)c(F)c(O)c2N1C#N

{"conformer": "1", "shape": "C1-C2-P3-C4 69°; C2-P3-N5-C6 164°; P3-N5-C6-S7 -167°; N5-C6-S7-H31 -170°; C10-C12-O13-H33 180°", "energy_above_the_lowest_kcal_per_mol": 0.00}
{"conformer": "2", "shape": "C1-C2-P3-C4 -177°; C2-P3-N5-C6 164°; P3-N5-C6-S7 -165°; N5-C6-S7-H31 -170°; C10-C12-O13-H33 0°", "energy_above_the_lowest_kcal_per_mol": 0.29}
{"conformer": "3", "shape": "C1-C2-P3-C4 73°; C2-P3-N5-C6 111°; P3-N5-C6-S7 43°; N5-C6-S7-H31 -46°; C10-C12-O13-H33 -180°", "energy_above_the_lowest_kcal_per_mol": 0.39}
{"conformer": "4", "shape": "C1-C2-P3-C4 -58°; C2-P3-N5-C6 100°; P3-N5-C6-S7 -77°; N5-C6-S7-H31 -180°; C10-C12-O13-H33 0°", "energy_above_the_lowest_kcal_per_mol": 0.75}
{"conformer": "5", "shape": "C1-C2-P3-C4 69°; C2-P3-N5-C6 160°; P3-N5-C6-S7 177°; N5-C6-S7-H31 69°; C10-C12-O13-H33 0°", "energy_above_the_lowest_kcal_per_mol": 1.22}

CC[P@@](C)NCc1c[nH]nn1

{"conformer": "1", "shape": "C1-C2-P3-C4 -57°; C2-P3-N5-C6 91°; P3-N5-C6-C7 -69°; N5-C6-C7-C8 115°", "energy_above_the_lowest_kcal_per_mol": 0.00}
{"conformer": "2", "shape": "C1-C2-P3-C4 -176°; C2-P3-N5-C6 114°; P3-N5-C6-C7 -78°; N5-C6-C7-C8 105°", "energy_above_the_lowest_kcal_per_mol": 0.02}
{"conformer": "3", "shape": "C1-C2-P3-C4 72°; C2-P3-N5-C6 96°; P3-N5-C6-C7 -69°; N5-C6-C7-C8 110°", "energy_above_the_lowest_kcal_per_mol": 0.36}
{"conformer": "4", "shape": "C1-C2-P3-C4 -175°; C2-P3-N5-C6 -64°; P3-N5-C6-C7 156°; N5-C6-C7-C8 -22°", "energy_above_the_lowest_kcal_per_mol": 0.58}
{"conformer": "5", "shape": "C1-C2-P3-C4 -175°; C2-P3-N5-C6 -64°; P3-N5-C6-C7 -89°; N5-C6-C7-C8 127°", "energy_above_the_lowest_kcal_per_mol": 1.10}

CC[P@@](C)c1c([N+](=O)[O-])nc(CN)c2ncc(NO)nc12

{"conformer": "1", "shape": "C1-C2-P3-C4 -167°; C2-P3-C5-C6 130°; C5-C6-N7-O8 -95°; N10-C11-C12-N13 2°; C11-C12-N13-H32 -57°", "energy_above_the_lowest_kcal_per_mol": 0.00}
{"conformer": "2", "shape": "C1-C2-P3-C4 -171°; C2-P3-C5-C6 126°; C5-C6-N7-O8 91°; N10-C11-C12-N13 0°; C11-C12-N13-H32 -58°; hydrogen bond O19-H···N20 1.94 Å", "energy_above_the_lowest_kcal_per_mol": 0.69}
{"conformer": "3", "shape": "C1-C2-P3-C4 74°; C2-P3-C5-C6 127°; C5-C6-N7-O8 91°; N10-C11-C12-N13 2°; C11-C12-N13-H32 -56°", "energy_above_the_lowest_kcal_per_mol": 0.69}
{"conformer": "4", "shape": "C1-C2-P3-C4 -168°; C2-P3-C5-C6 129°; C5-C6-N7-O8 -91°; N10-C11-C12-N13 -107°; C11-C12-N13-H32 -61°; hydrogen bond O19-H···N20 1.94 Å", "energy_above_the_lowest_kcal_per_mol": 0.95}
{"conformer": "5", "shape": "C1-C2-P3-C4 -170°; C2-P3-C5-C6 126°; C5-C6-N7-O8 93°; N10-C11-C12-N13 27°; C11-C12-N13-H32 -46°", "energy_above_the_lowest_kcal_per_mol": 0.98}